**Computed conformers (gas phase, atoms numbered as in the SMILES, hydrogens last, from a machine-learned potential, ±0.4 kJ/mol)**

**FC/C=C\S**

conformer: shape | energy above the lowest (kJ/mol)
1: F1-C2-C3-C4 -137°; C3-C4-S5-H10 157° | 0.0
2: F1-C2-C3-C4 150°; C3-C4-S5-H10 8° | 4.4

**CC(C)(C)[C@@H]1CNCOC1**

1: C1-C2-C5-C6 63°; C2 on C5 equatorial | 0.0
2: C1-C2-C5-C6 -177°; C2 on C5 equatorial | 14.0
3: C1-C2-C5-C6 -45°; C2 on C5 axial | 20.0
4: C1-C2-C5-C6 173° | 24.6
5: C1-C2-C5-C6 -51° | 30.9

**C=C[C@@H](CO)OC(=O)CC(F)(F)F**

1: C1-C2-C3-C4 -112°; C2-C3-C4-O5 -176°; C3-C4-O5-H20 -62°; C2-C3-O6-C7 91°; C3-O6-C7-O8 -5° | 0.0
2: C1-C2-C3-C4 121°; C2-C3-C4-O5 57°; C3-C4-O5-H20 66°; C2-C3-O6-C7 154°; C3-O6-C7-O8 -5° | 1.3
3: C1-C2-C3-C4 114°; C2-C3-C4-O5 170°; C3-C4-O5-H20 44°; C2-C3-O6-C7 149°; C3-O6-C7-O8 1°; hydrogen bond O5-H···O8 2.25 Å | 2.3
4: C1-C2-C3-C4 -110°; C2-C3-C4-O5 62°; C3-C4-O5-H20 -51°; C2-C3-O6-C7 160°; C3-O6-C7-O8 -3° | 4.2
5: C1-C2-C3-C4 103°; C2-C3-C4-O5 -65°; C3-C4-O5-H20 58°; C2-C3-O6-C7 155°; C3-O6-C7-O8 2° | 5.9

**O=C(O)c1ccccc1**

1: O1-C2-O3-H10 0°; O1-C2-C4-C5 0° | 0.0
2: O1-C2-O3-H10 -173°; O1-C2-C4-C5 -159° | 25.2